## Calculated electron affinities of radicals (isolated molecules, 298.15 K, from a machine-learned potential, ±0.03 eV)

| radical | anion | electron affinity (eV) |
| --- | --- | --- |
| CCN1CC([S])CC1=O | CCN1CC([S-])CC1=O | 2.553 |
| CCN1CC(S)[CH]C1=O | CCN1CC(S)[CH-]C1=O | 1.893 |
| [CH2]C(=O)NC1=CC1Cc1ccccc1 | [CH2-]C(=O)NC1=CC1Cc1ccccc1 | 2.104 |
| CC(=O)[N]C1=CC1Cc1ccccc1 | CC(=O)[N-]C1=CC1Cc1ccccc1 | 2.694 |
| [CH2]C(=O)c1cnc(N(C)C)c(S)c1SCC=Nc1nnc[nH]1 | [CH2-]C(=O)c1cnc(N(C)C)c(S)c1SCC=Nc1nnc[nH]1 | 3.342 |
| CC(=O)c1cnc(N(C)C)c([S])c1SCC=Nc1nnc[nH]1 | CC(=O)c1cnc(N(C)C)c([S-])c1SCC=Nc1nnc[nH]1 | 2.962 |
| CC(=O)c1cnc(N(C)C)c(S)c1SCC=NC1=NN=C[N]1 | CC(=O)c1cnc(N(C)C)c(S)c1SCC=Nc1nnc[n-]1 | 3.678 |
| c1cc(CCC2CCCS2)cc(CC23CCCCC2CC[N]3)c1 | c1cc(CCC2CCCS2)cc(CC23CCCCC2CC[N-]3)c1 | 1.088 |